Calculated bond strengths (isolated molecules, 298.15 K, ±0.019 eV)

C=CN(C)CCCl

bond: radicals formed; bond dissociation enthalpy (eV)
C-N: C=C[N]CCCl + methyl radical ([CH3]); 2.986
C-N: C=C[N]C + [CH2]CCl; 3.010
C-C: [CH2]N(C)C=C + [CH2]Cl; 3.419
C-Cl: [CH2]CN(C)C=C + chlorine atom ([Cl]); 3.679
C-H: C=CN(C)[CH]CCl + hydrogen atom ([H]); 3.784
C-H: [CH2]N(C=C)CCCl + hydrogen atom ([H]); 3.953
C-N: vinyl radical ([CH]=C) + C[N]CCCl; 4.132
C-H: C=CN(C)C[CH]Cl + hydrogen atom ([H]); 4.243
C-H: C=[C]N(C)CCCl + hydrogen atom ([H]); 4.645
C-H: [CH]=CN(C)CCCl + hydrogen atom ([H]); 4.896

C=CN(C)CCF

C-N: C=C[N]CCF + methyl radical ([CH3]); 3.008
C-N: C=C[N]C + [CH2]CF; 3.044
C-C: [CH2]N(C)C=C + [CH2]F; 3.549
C-H: C=CN(C)[CH]CF + hydrogen atom ([H]); 3.838
C-H: [CH2]N(C=C)CCF + hydrogen atom ([H]); 3.970
C-N: vinyl radical ([CH]=C) + C[N]CCF; 4.143
C-H: C=CN(C)C[CH]F + hydrogen atom ([H]); 4.322
C-H: C=[C]N(C)CCF + hydrogen atom ([H]); 4.625
C-F: [CH2]CN(C)C=C + fluorine atom ([F]); 4.886
C-H: [CH]=CN(C)CCF + hydrogen atom ([H]); 4.889

C=CN(C)CCO

C-N: C=C[N]CCO + methyl radical ([CH3]); 2.990
C-N: C=C[N]C + [CH2]CO; 3.096
C-C: [CH2]N(C)C=C + [CH2]O; 3.395
C-H: [CH2]N(C=C)CCO + hydrogen atom ([H]); 3.945
C-H: C=CN(C)[CH]CO + hydrogen atom ([H]); 3.991
C-H: C=CN(C)C[CH]O + hydrogen atom ([H]); 4.059
C-N: vinyl radical ([CH]=C) + C[N]CCO; 4.113
C-O: [CH2]CN(C)C=C + hydroxyl radical ([OH]); 4.148
O-H: C=CN(C)CC[O] + hydrogen atom ([H]); 4.554
C-H: C=[C]N(C)CCO + hydrogen atom ([H]); 4.633
C-H: [CH]=CN(C)CCO + hydrogen atom ([H]); 4.903

C=CN(C)CCOC

C-N: C=C[N]CCOC + methyl radical ([CH3]); 2.994
C-N: C=C[N]C + [CH2]COC; 3.058
C-C: [CH2]N(C)C=C + [CH2]OC; 3.339
C-O: C=CN(C)CC[O] + methyl radical ([CH3]); 3.576
C-O: [CH2]CN(C)C=C + methoxy radical (C[O]); 3.730
C-H: C=CN(C)[CH]COC + hydrogen atom ([H]); 3.907
C-H: [CH2]N(C=C)CCOC + hydrogen atom ([H]); 3.956
C-H: C=CN(C)C[CH]OC + hydrogen atom ([H]); 4.108
C-N: vinyl radical ([CH]=C) + C[N]CCOC; 4.184
C-H: [CH2]OCCN(C)C=C + hydrogen atom ([H]); 4.184
C-H: C=[C]N(C)CCOC + hydrogen atom ([H]); 4.619
C-H: [CH]=CN(C)CCOC + hydrogen atom ([H]); 4.901